## Bond lengths and angles of CO[C@]1(NN)CC[C@@H]2CCSC[C@H]21, computed (gas phase, atoms numbered as in the SMILES, hydrogens last)

{"bond": "C1-O2", "length_angstrom": 1.412}
{"bond": "O2-C3", "length_angstrom": 1.435}
{"bond": "C3-N4", "length_angstrom": 1.445}
{"bond": "N4-N5", "length_angstrom": 1.427}
{"bond": "C3-C6", "length_angstrom": 1.542}
{"bond": "C6-C7", "length_angstrom": 1.531}
{"bond": "C7-C8", "length_angstrom": 1.521}
{"bond": "C8-C9", "length_angstrom": 1.517}
{"bond": "C9-C10", "length_angstrom": 1.524}
{"bond": "C10-S11", "length_angstrom": 1.809}
{"bond": "S11-C12", "length_angstrom": 1.812}
{"bond": "C12-C13", "length_angstrom": 1.520}
{"bond": "C13-C3", "length_angstrom": 1.549}
{"bond": "C13-C8", "length_angstrom": 1.530}
{"bond": "C1-H14", "length_angstrom": 1.093}
{"bond": "C1-H15", "length_angstrom": 1.094}
{"bond": "C1-H16", "length_angstrom": 1.086}
{"bond": "N4-H17", "length_angstrom": 1.010}
{"bond": "N5-H18", "length_angstrom": 1.016}
{"bond": "N5-H19", "length_angstrom": 1.011}
{"bond": "C6-H20", "length_angstrom": 1.090}
{"bond": "C6-H21", "length_angstrom": 1.087}
{"bond": "C7-H22", "length_angstrom": 1.089}
{"bond": "C7-H23", "length_angstrom": 1.093}
{"bond": "C8-H24", "length_angstrom": 1.098}
{"bond": "C9-H25", "length_angstrom": 1.093}
{"bond": "C9-H26", "length_angstrom": 1.093}
{"bond": "C10-H27", "length_angstrom": 1.092}
{"bond": "C10-H28", "length_angstrom": 1.089}
{"bond": "C12-H29", "length_angstrom": 1.091}
{"bond": "C12-H30", "length_angstrom": 1.091}
{"bond": "C13-H31", "length_angstrom": 1.095}

{"angle": "C1-O2-C3", "value_degrees": 115.2}
{"angle": "O2-C3-N4", "value_degrees": 112.6}
{"angle": "O2-C3-C6", "value_degrees": 105.2}
{"angle": "O2-C3-C13", "value_degrees": 112.1}
{"angle": "N4-C3-C6", "value_degrees": 110.9}
{"angle": "N4-C3-C13", "value_degrees": 110.3}
{"angle": "C6-C3-C13", "value_degrees": 105.3}
{"angle": "C3-N4-N5", "value_degrees": 114.0}
{"angle": "C3-C6-C7", "value_degrees": 105.7}
{"angle": "C6-C7-C8", "value_degrees": 102.5}
{"angle": "C7-C8-C9", "value_degrees": 117.2}
{"angle": "C7-C8-C13", "value_degrees": 102.1}
{"angle": "C9-C8-C13", "value_degrees": 112.9}
{"angle": "C8-C9-C10", "value_degrees": 111.0}